Deprotonation enthalpies (computed, gas phase, 298.15 K, machine-learned potential, ±0.6 kcal/mol)

CC(C)c1ccc2nc(C(=O)O)[nH]c2c1:

{"ion_formed": "CC(C)c1ccc2nc(C(=O)O)[n-]c2c1", "atom": "N", "deprotonation_enthalpy_kcal_per_mol": 330.2}
{"ion_formed": "CC(C)c1ccc2nc(C(=O)[O-])[nH]c2c1", "atom": "O", "deprotonation_enthalpy_kcal_per_mol": 333.9}

CC(C)c1ccc2nc(C(F)(F)F)[nH]c2c1:

{"ion_formed": "CC(C)c1ccc2nc(C(F)(F)F)[n-]c2c1", "atom": "N", "deprotonation_enthalpy_kcal_per_mol": 329.3}